Calculated geometry and vibrations (isolated molecules, Å, at the energy minimum)

**C=C(C)[C@@](N)(C#N)CCF, C7H11FN2**

21
C=C(C)[C@@](N)(C#N)CCF C7H11FN2
C -1.4345 0.7916 -0.7673
C 0.4175 0.9026 0.8280
H -0.1924 0.6673 1.7027
H 0.4143 -0.2287 -2.3103
C 0.4569 2.4066 0.6968
H -0.5226 2.8220 0.4648
H 1.6595 -1.9033 -0.1480
H 0.8345 2.8551 1.6138
H -1.7189 -2.9416 0.0776
N 0.8148 0.1844 -1.4780
C 0.7975 -2.0619 0.4972
H 1.4252 0.5285 1.0022
H 1.0679 -1.7235 1.4983
F 1.3192 2.7854 -0.3319
C -0.1551 0.1440 -0.3856
H 0.5820 -3.1262 0.5505
H -2.4499 -1.3626 -0.5449
N -2.4057 1.3368 -1.0814
C -1.5876 -1.8989 -0.1757
C -0.3976 -1.3169 -0.0226
H 1.0751 1.1392 -1.6863

Harmonic vibrations (cm^-1): 54, 59, 148, 156, 161, 190, 216, 279, 295, 330, 387, 422, 447, 494, 536, 577, 606, 674, 748, 849, 884, 923, 944, 965, 985, 1017, 1033, 1073, 1099, 1160, 1175, 1266, 1290, 1303, 1345, 1393, 1412, 1434, 1458, 1463, 1491, 1510, 1524, 1659, 1701, 2274, 3043, 3054, 3071, 3111, 3118, 3131, 3141, 3152, 3243, 3508, 3602
Zero-point energy: 458 kJ/mol
Entropy at 298.15 K (vibrations below 60 cm^-1 counted as 60): 429.2 J/(mol K)
Rotational constants (GHz): 1.845, 1.036, 0.816

**CC(=O)N[C@@H](O)/C=C\C(=O)Cl, C6H8ClNO3**

19
CC(=O)N[C@@H](O)/C=C\C(=O)Cl C6H8ClNO3
O -1.5731 1.8076 -0.5859
H 0.8199 -0.6232 3.0729
Cl 2.0744 -2.2876 -3.1285
C -0.3154 0.3718 1.5932
C -0.8721 0.6148 -0.7601
H -0.7471 -0.0479 3.6235
C 0.5246 0.8811 -1.2802
C 1.3195 -0.0055 -1.8948
O 0.0496 1.5431 1.6250
C 0.9153 -1.3997 -2.1147
H 0.8799 1.8953 -1.1539
H -1.1485 2.2507 0.1627
H -0.6490 -1.5120 2.6218
H 2.2918 0.2808 -2.2634
O -0.0595 -1.9502 -1.7001
H -1.0318 -1.1498 0.4077
C -0.2277 -0.5254 2.7966
H -1.4238 0.0249 -1.4867
N -0.8269 -0.1689 0.4649

Harmonic vibrations (cm^-1): 23, 37, 74, 81, 105, 151, 213, 240, 279, 350, 387, 425, 462, 471, 498, 578, 612, 643, 671, 742, 806, 827, 908, 994, 1011, 1026, 1040, 1064, 1108, 1134, 1223, 1277, 1315, 1354, 1408, 1422, 1456, 1480, 1492, 1553, 1660, 1715, 1790, 3062, 3122, 3147, 3155, 3190, 3226, 3660, 3706
Zero-point energy: 373 kJ/mol
Entropy at 298.15 K (vibrations below 60 cm^-1 counted as 60): 456.9 J/(mol K)
Rotational constants (GHz): 1.746, 0.485, 0.436

**CC(C)c1nccc2nonc12, C8H9N3O**

21
CC(C)c1nccc2nonc12 C8H9N3O
H -3.7765 -0.1031 -1.4220
C 1.4140 0.1169 1.8926
N 0.0344 -1.9918 -0.2159
H -2.8726 2.1298 -0.8232
H 0.6416 0.4043 2.6050
H 2.2920 -0.6847 -0.6085
H 3.2642 0.6862 -0.0735
C -0.5959 -0.8401 -0.3177
C -2.2723 1.2398 -0.7023
C 2.2871 0.3938 -0.4560
H 1.2219 1.8795 0.6759
H 2.1394 0.8799 -1.4197
C 1.2006 0.7983 0.5405
O -0.8605 -2.9162 -0.6571
N -2.0534 -2.3635 -1.0385
N -1.0030 1.4810 -0.2008
C -1.8979 -1.0731 -0.8311
C -2.7787 0.0223 -1.0332
H 2.3807 0.4070 2.3022
H 1.4022 -0.9672 1.7865
C -0.1673 0.5008 -0.0030

Harmonic vibrations (cm^-1): 51, 102, 169, 197, 229, 250, 254, 296, 350, 404, 480, 543, 549, 587, 632, 669, 672, 808, 825, 854, 898, 914, 924, 942, 980, 986, 1004, 1040, 1068, 1132, 1177, 1197, 1226, 1339, 1355, 1366, 1396, 1404, 1424, 1444, 1477, 1497, 1502, 1513, 1521, 1555, 1580, 1652, 3040, 3041, 3076, 3119, 3120, 3123, 3129, 3201, 3234
Zero-point energy: 434 kJ/mol
Entropy at 298.15 K (vibrations below 60 cm^-1 counted as 60): 410.8 J/(mol K)
Rotational constants (GHz): 1.451, 0.908, 0.634